Calculated acidities (gas phase, 298.15 K, ±2 kJ/mol)

CN(C)COC(=O)C(N)C(F)(F)F

ion formed: atom; deprotonation enthalpy (kJ/mol)
CN(C)COC(=O)[C-](N)C(F)(F)F: C; 1494
CN(C)COC(=O)C([NH-])C(F)(F)F: N; 1557

O=C1C(F)CCC1c1ccccc1

O=C1[C-](c2ccccc2)CCC1F: C; 1421
O=C1[C-](F)CCC1c1ccccc1: C; 1494